Tautomeric equilibria (calculated, isolated molecules, 298.15 K, ±4 kJ/mol):

tautomer A                                tautomer B                                ΔH (A to B) (kJ/mol)  ΔG (A to B) (kJ/mol)  B at equilibrium (%)
CN(COC(=O)OCC=NO)c1nc(B(O)O)nc(C(=O)F)n1  CN(COC(=O)OCCN=O)c1nc(B(O)O)nc(C(=O)F)n1  68                    65                    <1